Bond strengths, calculated (isolated molecules, 298.15 K, machine-learned potential, ±1.8 kJ/mol)

O=C(O)Cn1ccnn1

bond: radicals formed; bond dissociation enthalpy (kJ/mol)
C-O: O=[C]Cn1ccnn1 + [OH]; 459
C-C: O=[C]O + [CH2]n1ccnn1; 352
C-N: [CH2]C(=O)O + C1=CN=N[N]1; 370
O-H: [O]C(=O)Cn1ccnn1 + [H]; 466
C-H: O=C(O)[CH]n1ccnn1 + [H]; 365
C-H: O=C(O)Cn1[c]cnn1 + [H]; 508
C-H: O=C(O)Cn1c[c]nn1 + [H]; 501

On1ccnn1

N-O: [OH] + C1=CN=N[N]1; 282
O-H: [O]n1ccnn1 + [H]; 350
C-H: On1[c]cnn1 + [H]; 514
C-H: On1c[c]nn1 + [H]; 499

Sc1cnn[nH]1

C-S: [SH] + [c]1cnn[nH]1; 397
S-H: [S]c1cnn[nH]1 + [H]; 322
C-H: Sc1[c]nn[nH]1 + [H]; 503
N-H: SC1=CN=N[N]1 + [H]; 406

[SiH3]n1ccnn1

N-Si: [SiH3] + C1=CN=N[N]1; 443
Si-H: [SiH2]n1ccnn1 + [H]; 388
C-H: [SiH3]n1[c]cnn1 + [H]; 505
C-H: [SiH3]n1c[c]nn1 + [H]; 502